**Reaction thermochemistry, calculated (gas phase, 298.15 K, machine-learned potential, ±0.9 kcal/mol)**

reaction,type,reaction enthalpy (kcal/mol),Gibbs energy of reaction (kcal/mol)
CN(C)CNC(=O)c1cccc(N)c1 + C = CN(C)CNC=O + Cc1cccc(N)c1,exchange of groups with methane,9.7,6.1
CN(C)CNC(=O)c1cccc(N)c1 + ClCl = CN(CCl)CNC(=O)c1cccc(N)c1 + Cl,chlorination of a saturated carbon,-35.8,-35.1
CN(C)CNC(=O)c1cccc(N)c1 + O = CN(C)CN + Nc1cccc(C(=O)O)c1,hydrolysis of the C(=O)-N bond,5.6,3.7
CN(C)CNC(=O)c1cccc(N)c1 + ClCl = CN(C)CNC(=O)c1ccc(Cl)c(N)c1 + Cl,chlorination of the aromatic ring,-29.8,-29.3
CN(C)CNC(=O)c1cccc(N)c1 + O[N+](=O)[O-] = CN(C)CNC(=O)c1cc(N)ccc1[N+](=O)[O-] + O,nitration of the aromatic ring with nitric acid,-26.2,-24.7
CN(C)CNC(=O)c1cccc(N)c1 + ClCl = CN(C)CNC(=O)c1cccc(N)c1Cl + Cl,chlorination of the aromatic ring,-27.1,-26.4
CN(C)CNC(=O)c1cccc(N)c1 + ClCl = CN(C)C(Cl)NC(=O)c1cccc(N)c1 + Cl,chlorination of a saturated carbon,-33.1,-32.7
CN(C)CNC(=O)c1cccc(N)c1 + O[N+](=O)[O-] = CN(C)CNC(=O)c1ccc([N+](=O)[O-])c(N)c1 + O,nitration of the aromatic ring with nitric acid,-31.6,-30.4
CN(C)CNC(=O)c1cccc(O)c1 + ClCl = CN(C)CNC(=O)c1cc(O)cc(Cl)c1 + Cl,chlorination of the aromatic ring,-28.4,-28.1
CN(C)CNC(=O)c1cccc(O)c1 + C = CN(C)CNC=O + Cc1cccc(O)c1,exchange of groups with methane,9.4,5.7
CN(C)CNC(=O)c1cccc(O)c1 + O[N+](=O)[O-] = CN(C)CNC(=O)c1cccc(O)c1[N+](=O)[O-] + O,nitration of the aromatic ring with nitric acid,-27.4,-24.8
CN(C)CNC(=O)c1cccc(O)c1 + ClCl = CN(CCl)CNC(=O)c1cccc(O)c1 + Cl,chlorination of a saturated carbon,-31.4,-30.9
CN(C)CNC(=O)c1cccc(O)c1 + O = CN(C)CN + O=C(O)c1cccc(O)c1,hydrolysis of the C(=O)-N bond,5.5,3.6
CN(C)CNC(=O)c1cccc(O)c1 + ClCl = CN(C)CNC(=O)c1cc(O)ccc1Cl + Cl,chlorination of the aromatic ring,-26.7,-26.0
CN(C)CNC(=O)c1cccc(O)c1 + O[N+](=O)[O-] = CN(C)CNC(=O)c1cc(O)ccc1[N+](=O)[O-] + O,nitration of the aromatic ring with nitric acid,-25.2,-23.4
CN(C)CNC(=O)c1cccc(O)c1 + ClCl = CN(C)C(Cl)NC(=O)c1cccc(O)c1 + Cl,chlorination of a saturated carbon,-33.1,-32.7
CN(C)CNC(=O)c1cccc(S(C)(=O)=O)c1 + ClCl = CN(C)CNC(=O)c1cc(Cl)cc(S(C)(=O)=O)c1 + Cl,chlorination of the aromatic ring,-27.5,-27.0
CN(C)CNC(=O)c1cccc(S(C)(=O)=O)c1 + ClCl = CN(CCl)CNC(=O)c1cccc(S(C)(=O)=O)c1 + Cl,chlorination of a saturated carbon,-34.5,-33.5
CN(C)CNC(=O)c1cccc(S(C)(=O)=O)c1 + ClCl = CN(C)CNC(=O)c1ccc(Cl)c(S(C)(=O)=O)c1 + Cl,chlorination of the aromatic ring,-24.9,-24.3
CN(C)CNC(=O)c1cccc(S(C)(=O)=O)c1 + ClCl = CN(C)CNC(=O)c1cccc(S(=O)(=O)CCl)c1 + Cl,chlorination of a saturated carbon,-23.3,-22.4
CN(C)CNC(=O)c1cccc(S(C)(=O)=O)c1 + O = CN(C)CN + CS(=O)(=O)c1cccc(C(=O)O)c1,hydrolysis of the C(=O)-N bond,6.4,4.4
CN(C)CNC(=O)c1cccc(S(C)(=O)=O)c1 + O[N+](=O)[O-] = CN(C)CNC(=O)c1cc([N+](=O)[O-])cc(S(C)(=O)=O)c1 + O,nitration of the aromatic ring with nitric acid,-27.2,-25.7
CN(C)CNC(=O)c1cccc(S(C)(=O)=O)c1 + C = CN(C)CNC=O + Cc1cccc(S(C)(=O)=O)c1,exchange of groups with methane,8.7,4.9
CN(C)CNC(=O)c1cccc(S(C)(=O)=O)c1 + O[N+](=O)[O-] = CN(C)CNC(=O)c1ccc([N+](=O)[O-])c(S(C)(=O)=O)c1 + O,nitration of the aromatic ring with nitric acid,-21.5,-20.0